Calculated reaction energies (isolated molecules, 298.15 K, from a machine-learned potential, ±0.03 eV)

reaction,reaction enthalpy (eV),Gibbs energy of reaction (eV)
OCC1C=CCC=C1 + ClCl ⇌ OCC1C=CC(Cl)C=C1 + Cl,-1.304,-1.273
OCC1C=CCC=C1 + O ⇌ OCC1C=CCCC1O,-0.438,0.083
OCC1C=CCC=C1 + Cl ⇌ OCC1C=CCCC1Cl,-0.642,-0.158
OCC1C=CCC=C1 + BrBr ⇌ OCC1C=CCC(Br)C1Br,-1.210,-0.684
OCC1C=CCC=C1 + Br ⇌ OCC1C=CCC(Br)C1,-0.710,-0.222
OCC1C=CCC=C1 ⇌ O=CC1C=CCC=C1 + [H][H],0.776,0.377
OCC1C=CCC=C1 + [H][H] ⇌ OCC1C=CCCC1,-1.161,-0.766
OCC1C=CCC=C1 + Cl ⇌ OCC1C=CCC(Cl)C1,-0.627,-0.140
CC(=O)ON=CB(O)O + ClCl ⇌ O=C(CCl)ON=CB(O)O + Cl,-0.924,-0.866
CC(=O)ON=CB(O)O + [H][H] ⇌ CC(=O)ONCB(O)O,-0.793,-0.407
CC(=O)ON=CB(O)O + C ⇌ CC + O=CON=CB(O)O,0.408,0.398
CCCC=NCN(C)C + [H][H] ⇌ CCCCNCN(C)C,-0.845,-0.461
CCCC=NCN(C)C + ClCl ⇌ CCCC=NCN(C)CCl + Cl,-1.310,-1.301
CCCC=NCN(C)C + ClCl ⇌ CN(C)CN=CCCCCl + Cl,-1.253,-1.209
CCCC=NCN(C)C + C ⇌ CC + CCC=NCN(C)C,0.107,0.063
C#Cc1nc(SC)cs1 + [H][H] ⇌ C=Cc1nc(SC)cs1,-1.949,-1.576
C#Cc1nc(SC)cs1 + O[N+](=O)[O-] ⇌ C#Cc1nc(SC)c([N+](=O)[O-])s1 + O,-1.104,-1.026
C#Cc1nc(SC)cs1 + ClCl ⇌ C#Cc1nc(SC)c(Cl)s1 + Cl,-1.070,-1.052
C#Cc1nc(SC)cs1 + ClCl ⇌ C#Cc1nc(SCCl)cs1 + Cl,-1.170,-1.129
C#Cc1nc(SC)cs1 + OO ⇌ C#Cc1nc(S(C)=O)cs1 + O,-2.177,-2.107
C#Cc1nc(SC)cs1 + C ⇌ C#C + CSc1csc(C)n1,0.163,0.128
CC(=O)OCCCCl + O ⇌ CC(=O)OCCCO + Cl,0.153,0.219
CC(=O)OCCCCl + C ⇌ CCCl + CCOC(C)=O,0.107,0.001
CC(=O)OCCCCl ⇌ C=CCOC(C)=O + Cl,0.704,0.236
CC(=O)OCCCCl + ClCl ⇌ O=C(CCl)OCCCCl + Cl,-0.995,-0.948
CC(=O)OCCCCl + ClCl ⇌ CC(=O)OCCC(Cl)Cl + Cl,-1.173,-1.138
CC(=O)OCCCCl + O ⇌ CC(=O)O + OCCCCl,0.167,0.101